Enthalpies of homolysis, computed (isolated molecules, 298.15 K, ±0.02 eV):

CS(=O)(=O)c1ccc(O)s1:

bond,radicals formed,enthalpy of homolysis (eV)
C-H,CS(=O)(=O)c1[c]cc(O)s1 + hydrogen atom ([H]),5.076
C-H,CS(=O)(=O)c1c[c]c(O)s1 + hydrogen atom ([H]),5.063
C-O,CS(=O)(=O)c1cc[c]s1 + hydroxyl radical ([OH]),4.833
C-H,[CH2]S(=O)(=O)c1ccc(O)s1 + hydrogen atom ([H]),4.495
C-S,C[S](=O)=O + Oc1cc[c]s1,3.797
O-H,CS(=O)(=O)c1ccc([O])s1 + hydrogen atom ([H]),3.199
C-S,methyl radical ([CH3]) + O=[S](=O)c1ccc(O)s1,3.137

CSc1ccc(C(C)(C)C)s1:

bond,radicals formed,enthalpy of homolysis (eV)
C-H,CSc1[c]cc(C(C)(C)C)s1 + hydrogen atom ([H]),5.018
C-H,CSc1c[c]c(C(C)(C)C)s1 + hydrogen atom ([H]),4.961
C-C,CSc1cc[c]s1 + tert-butyl radical (C[C](C)C),4.515
C-H,[CH2]C(C)(C)c1ccc(SC)s1 + hydrogen atom ([H]),4.449
C-H,[CH2]Sc1ccc(C(C)(C)C)s1 + hydrogen atom ([H]),4.101
C-S,C[S] + CC(C)(C)c1cc[c]s1,3.942
C-C,CSc1ccc([C](C)C)s1 + methyl radical ([CH3]),3.142
C-S,methyl radical ([CH3]) + CC(C)(C)c1ccc([S])s1,2.638

CSc1ccc(C(C)C)s1:

bond,radicals formed,enthalpy of homolysis (eV)
C-H,CSc1[c]cc(C(C)C)s1 + hydrogen atom ([H]),5.021
C-H,CSc1c[c]c(C(C)C)s1 + hydrogen atom ([H]),4.984
C-C,CSc1cc[c]s1 + isopropyl radical (C[CH]C),4.572
C-H,[CH2]C(C)c1ccc(SC)s1 + hydrogen atom ([H]),4.421
C-H,[CH2]Sc1ccc(C(C)C)s1 + hydrogen atom ([H]),4.101
C-S,C[S] + CC(C)c1cc[c]s1,3.943
C-H,CSc1ccc([C](C)C)s1 + hydrogen atom ([H]),3.568
C-C,C[CH]c1ccc(SC)s1 + methyl radical ([CH3]),3.178
C-S,methyl radical ([CH3]) + CC(C)c1ccc([S])s1,2.636

CSc1ccc(C(F)(F)F)s1:

bond,radicals formed,enthalpy of homolysis (eV)
C-H,CSc1[c]cc(C(F)(F)F)s1 + hydrogen atom ([H]),5.062
C-H,CSc1c[c]c(C(F)(F)F)s1 + hydrogen atom ([H]),5.059
C-F,CSc1ccc([C](F)F)s1 + fluorine atom ([F]),5.047
C-C,CSc1cc[c]s1 + F[C](F)F,4.857
C-H,[CH2]Sc1ccc(C(F)(F)F)s1 + hydrogen atom ([H]),4.107
C-S,C[S] + FC(F)(F)c1cc[c]s1,3.944
C-S,methyl radical ([CH3]) + FC(F)(F)c1ccc([S])s1,2.753

CSc1ccc(C2CC2)s1:

bond,radicals formed,enthalpy of homolysis (eV)
C-C,CSc1cc[c]s1 + [CH]1CC1,5.039
C-H,CSc1[c]cc(C2CC2)s1 + hydrogen atom ([H]),5.019
C-H,CSc1c[c]c(C2CC2)s1 + hydrogen atom ([H]),4.982
C-H,CSc1ccc(C2[CH]C2)s1 + hydrogen atom ([H]),4.700
C-H,[CH2]Sc1ccc(C2CC2)s1 + hydrogen atom ([H]),4.100
C-H,CSc1ccc([C]2CC2)s1 + hydrogen atom ([H]),4.084
C-S,C[S] + [c]1ccc(C2CC2)s1,3.933
C-S,methyl radical ([CH3]) + [S]c1ccc(C2CC2)s1,2.609

CSc1ccc(N(C)C)s1:

bond,radicals formed,enthalpy of homolysis (eV)
C-H,CSc1[c]cc(N(C)C)s1 + hydrogen atom ([H]),5.001
C-H,CSc1c[c]c(N(C)C)s1 + hydrogen atom ([H]),4.999
C-N,CSc1cc[c]s1 + C[N]C,4.258
C-H,[CH2]Sc1ccc(N(C)C)s1 + hydrogen atom ([H]),4.105
C-S,C[S] + CN(C)c1cc[c]s1,3.978
C-H,[CH2]N(C)c1ccc(SC)s1 + hydrogen atom ([H]),3.924
C-N,C[N]c1ccc(SC)s1 + methyl radical ([CH3]),2.634
C-S,methyl radical ([CH3]) + CN(C)c1ccc([S])s1,2.448

CSc1ccc(N)s1:

bond,radicals formed,enthalpy of homolysis (eV)
C-H,CSc1c[c]c(N)s1 + hydrogen atom ([H]),5.022
C-H,CSc1[c]cc(N)s1 + hydrogen atom ([H]),5.009
C-N,CSc1cc[c]s1 + amino radical ([NH2]),4.526
C-H,[CH2]Sc1ccc(N)s1 + hydrogen atom ([H]),4.107
C-S,C[S] + Nc1cc[c]s1,3.973
N-H,CSc1ccc([NH])s1 + hydrogen atom ([H]),3.454
C-S,methyl radical ([CH3]) + Nc1ccc([S])s1,2.482

CSc1ccc([N+](=O)[O-])s1:

bond,radicals formed,enthalpy of homolysis (eV)
C-H,CSc1c[c]c([N+](=O)[O-])s1 + hydrogen atom ([H]),5.122
C-H,CSc1[c]cc([N+](=O)[O-])s1 + hydrogen atom ([H]),5.058
C-H,[CH2]Sc1ccc([N+](=O)[O-])s1 + hydrogen atom ([H]),4.092
C-S,C[S] + O=[N+]([O-])c1cc[c]s1,3.928
C-N,CSc1cc[c]s1 + O=[N+][O-],3.171
C-S,methyl radical ([CH3]) + O=[N+]([O-])c1ccc([S])s1,2.756